## Enthalpies of homolysis (calculated, isolated molecules, 298.15 K, ±0.6 kcal/mol)

### C=NOC(=O)CS(C)=O

bond: radicals formed; enthalpy of homolysis (kcal/mol)
C-S: [CH2]C(=O)ON=C + C[S]=O; 48.2
N-O: C=[N] + CS(=O)CC([O])=O; 51.2
C-S: C=NOC(=O)C[S]=O + [CH3]; 55.4
C-O: C=N[O] + CS(=O)C[C]=O; 71.8
C-C: C=NO[C]=O + [CH2]S(C)=O; 88.9
C-H: C=NOC(=O)[CH]S(C)=O + [H]; 94.7
C-H: [CH2]S(=O)CC(=O)ON=C + [H]; 101.8
C-H: [CH]=NOC(=O)CS(C)=O + [H]; 105.1

### C=NOC(=O)C[N+](=O)[O-]

C-N: [CH2]C(=O)ON=C + O=[N+][O-]; 51.9
N-O: C=[N] + [O]C(=O)C[N+](=O)[O-]; 53.1
C-O: C=N[O] + O=[C]C[N+](=O)[O-]; 72.1
C-C: C=NO[C]=O + [CH2][N+](=O)[O-]; 85.9
C-H: C=NOC(=O)[CH][N+](=O)[O-] + [H]; 99.4
C-H: [CH]=NOC(=O)C[N+](=O)[O-] + [H]; 106.0

### C=NOC(=O)C[Si](C)(C)C

N-O: C=[N] + C[Si](C)(C)CC([O])=O; 48.4
C-O: C=N[O] + C[Si](C)(C)C[C]=O; 71.6
C-Si: [CH2]C(=O)ON=C + C[Si](C)C; 90.7
C-C: C=NO[C]=O + [CH2][Si](C)(C)C; 92.5
C-Si: C=NOC(=O)C[Si](C)C + [CH3]; 93.0
C-H: C=NOC(=O)[CH][Si](C)(C)C + [H]; 96.6
C-H: [CH2][Si](C)(C)CC(=O)ON=C + [H]; 101.4
C-H: [CH]=NOC(=O)C[Si](C)(C)C + [H]; 104.4

### C=NOC(=O)Cc1ccc(C#N)cc1

N-O: C=[N] + N#Cc1ccc(CC([O])=O)cc1; 50.1
C-O: C=N[O] + N#Cc1ccc(C[C]=O)cc1; 72.0
C-C: C=NO[C]=O + [CH2]c1ccc(C#N)cc1; 77.3
C-H: C=NOC(=O)[CH]c1ccc(C#N)cc1 + [H]; 84.3
C-C: [CH2]C(=O)ON=C + N#Cc1cc[c]cc1; 98.8
C-H: [CH]=NOC(=O)Cc1ccc(C#N)cc1 + [H]; 104.9
C-H: C=NOC(=O)Cc1[c]cc(C#N)cc1 + [H]; 113.7
C-H: C=NOC(=O)Cc1c[c]c(C#N)cc1 + [H]; 114.6
C-C: C=NOC(=O)Cc1cc[c]cc1 + [C]#N; 134.0

### C=NOC(=O)Cc1ccc(C(F)(F)F)cc1

N-O: C=[N] + [O]C(=O)Cc1ccc(C(F)(F)F)cc1; 49.9
C-O: C=N[O] + O=[C]Cc1ccc(C(F)(F)F)cc1; 71.9
C-C: C=NO[C]=O + [CH2]c1ccc(C(F)(F)F)cc1; 78.1
C-H: C=NOC(=O)[CH]c1ccc(C(F)(F)F)cc1 + [H]; 84.8
C-C: [CH2]C(=O)ON=C + FC(F)(F)c1cc[c]cc1; 98.7
C-H: [CH]=NOC(=O)Cc1ccc(C(F)(F)F)cc1 + [H]; 104.8
C-C: C=NOC(=O)Cc1cc[c]cc1 + F[C](F)F; 110.8
C-H: C=NOC(=O)Cc1[c]cc(C(F)(F)F)cc1 + [H]; 113.7
C-H: C=NOC(=O)Cc1c[c]c(C(F)(F)F)cc1 + [H]; 114.2
C-F: C=NOC(=O)Cc1ccc([C](F)F)cc1 + [F]; 119.2

### C=NOC(=O)Cc1ccc(C)cc1

N-O: C=[N] + Cc1ccc(CC([O])=O)cc1; 49.0
C-O: C=N[O] + Cc1ccc(C[C]=O)cc1; 71.5
C-C: C=NO[C]=O + [CH2]c1ccc(C)cc1; 78.1
C-H: C=NOC(=O)[CH]c1ccc(C)cc1 + [H]; 83.5
C-H: [CH2]c1ccc(CC(=O)ON=C)cc1 + [H]; 89.4
C-C: [CH2]C(=O)ON=C + Cc1cc[c]cc1; 98.6
C-C: C=NOC(=O)Cc1cc[c]cc1 + [CH3]; 103.4
C-H: [CH]=NOC(=O)Cc1ccc(C)cc1 + [H]; 104.5
C-H: C=NOC(=O)Cc1c[c]c(C)cc1 + [H]; 112.6
C-H: C=NOC(=O)Cc1[c]cc(C)cc1 + [H]; 112.7

### C=NOC(=O)Cc1ccc(Cl)cc1

N-O: C=[N] + [O]C(=O)Cc1ccc(Cl)cc1; 49.5
C-O: C=N[O] + O=[C]Cc1ccc(Cl)cc1; 71.8
C-C: C=NO[C]=O + [CH2]c1ccc(Cl)cc1; 77.9
C-H: C=NOC(=O)[CH]c1ccc(Cl)cc1 + [H]; 84.6
C-Cl: C=NOC(=O)Cc1cc[c]cc1 + [Cl]; 97.1
C-C: [CH2]C(=O)ON=C + Clc1cc[c]cc1; 98.9
C-H: [CH]=NOC(=O)Cc1ccc(Cl)cc1 + [H]; 104.7
C-H: C=NOC(=O)Cc1[c]cc(Cl)cc1 + [H]; 113.2
C-H: C=NOC(=O)Cc1c[c]c(Cl)cc1 + [H]; 114.4

### C=NOC(=O)Cc1ccc(F)cc1

N-O: C=[N] + [O]C(=O)Cc1ccc(F)cc1; 49.4
C-O: C=N[O] + O=[C]Cc1ccc(F)cc1; 71.8
C-C: C=NO[C]=O + [CH2]c1ccc(F)cc1; 78.3
C-H: C=NOC(=O)[CH]c1ccc(F)cc1 + [H]; 83.8
C-C: [CH2]C(=O)ON=C + Fc1cc[c]cc1; 99.0
C-H: [CH]=NOC(=O)Cc1ccc(F)cc1 + [H]; 104.7
C-H: C=NOC(=O)Cc1[c]cc(F)cc1 + [H]; 113.4
C-H: C=NOC(=O)Cc1c[c]c(F)cc1 + [H]; 115.3
C-F: C=NOC(=O)Cc1cc[c]cc1 + [F]; 126.6